Enthalpies of isomers of C3H5ClSi, calculated (gas phase, 298.15 K, machine-learned potential, ±0.2 kcal/mol)

isomer: enthalpy above the lowest of these (kcal/mol)
[SiH3]C=C=CCl: 0.0
[SiH3][C@@H]1C=C1Cl: 24.5